# Proton affinities (computed, gas phase, 298.15 K, ±0.02 eV)

## C=CC(CC(C)=O)S(C)=O

| ion formed | atom | proton affinity (eV) |
| --- | --- | --- |
| C=CC(CC(C)=O)S(C)=[OH+] | O | 9.638 |

## C=CC(CC)S(C)=O

| ion formed | atom | proton affinity (eV) |
| --- | --- | --- |
| C=CC(CC)S(C)=[OH+] | O | 9.397 |

## C=CC(CCO)S(C)=O

| ion formed | atom | proton affinity (eV) |
| --- | --- | --- |
| C=CC(CCO)S(C)=[OH+] | O | 9.694 |

## C=CC(CCl)S(C)=O

| ion formed | atom | proton affinity (eV) |
| --- | --- | --- |
| C=CC(CCl)S(C)=[OH+] | O | 9.247 |

## C=CC(CN)S(C)=O

| ion formed | atom | proton affinity (eV) |
| --- | --- | --- |
| C=CC(C[NH3+])S(C)=O | N | 9.952 |

## C=CC(COC)S(C)=O

| ion formed | atom | proton affinity (eV) |
| --- | --- | --- |
| C=CC(COC)S(C)=[OH+] | O | 9.619 |